# Computed isomers of C10H12S (isolated molecules, 298.15 K, ±0.2 kcal/mol)

| isomer | relative enthalpy (kcal/mol) |
| --- | --- |
| S[C@H]1C[C@@H]1Cc1ccccc1 | 0.0 |
| S[C@H]1C[C@H]1Cc1ccccc1 | 0.4 |